Electron affinities of radicals (calculated, gas phase, 298.15 K, ±2 kJ/mol)

radical: anion, electron affinity (kJ/mol)
COC(CC[NH])(OC)c1ccco1: COC(CC[NH-])(OC)c1ccco1, 91
COC(CCO)(OC)C([NH])=O: COC(CCO)(OC)C([NH-])=O, 326
COC(CC[O])(OC)c1ccc(N)cc1: COC(CC[O-])(OC)c1ccc(N)cc1, 196
COC(CCO)(OC)c1ccc([NH])cc1: COC(CCO)(OC)c1ccc([NH-])cc1, 184
COC(CC[O])OC: COC(CC[O-])OC, 196